Tautomeric equilibria, calculated (isolated molecules, 298.15 K, from a machine-learned potential, ±1.7 kJ/mol)

tautomer A	tautomer B	ΔH (A to B) (kJ/mol)	ΔG (A to B) (kJ/mol)	B at equilibrium (%)
N=C1CC=C(Br)C(=S)C1	Nc1ccc(Br)c(S)c1	-119	-120	>99
NC1=CC=C(Br)C(=S)C1	Nc1ccc(Br)c(S)c1	-96	-95	>99
N=C1C=CC(Br)C(S)=C1	Nc1ccc(Br)c(S)c1	-92	-93	>99
N=C1C=CC(Br)=C(S)C1	Nc1ccc(Br)c(S)c1	-103	-102	>99
N=C1CC=C(C=O)C(=O)C1	Nc1ccc(C=O)c(O)c1	-126	-120	>99
NC1=CC(=O)C(C=O)=CC1	Nc1ccc(C=O)c(O)c1	-95	-89	>99
N=C1C=CC(C=O)C(O)=C1	Nc1ccc(C=O)c(O)c1	-149	-145	>99
NC1=CC=C(S)CC1=C1CC1	Nc1ccc(S)cc1C1CC1	-153	-151	>99
N=C1CC=C(S)CC1=C1CC1	Nc1ccc(S)cc1C1CC1	-174	-172	>99
N=C1C=CC(=S)CC1C1CC1	Nc1ccc(S)cc1C1CC1	-107	-109	>99
N=C1CCC(=S)CC1=C1CC1	Nc1ccc(S)cc1C1CC1	-170	-170	>99
N=C1C=C(S)C=CC1N	Nc1ccc(S)cc1N	-128	-126	>99
N=C1CCC(=S)C=C1N	Nc1ccc(S)cc1N	-64	-68	>99
N=C1CC=C(S)CC1=N	Nc1ccc(S)cc1N	-129	-129	>99
N=C1C=CC(S)=CC1N	Nc1ccc(S)cc1N	-134	-134	>99